## Conformers, calculated (isolated molecules, atoms numbered as in the SMILES, hydrogens last, machine-learned potential, ±0.004 eV)

### FC/C=C(\CF)C1CC1

conformer	shape	energy above the lowest (eV)
1	F1-C2-C3-C4 -67°; C3-C4-C5-F6 -132°; C3-C4-C7-C8 -90°	0.000
2	F1-C2-C3-C4 -162°; C3-C4-C5-F6 -14°; C3-C4-C7-C8 -26°	0.008
3	F1-C2-C3-C4 135°; C3-C4-C5-F6 -123°; C3-C4-C7-C8 26°	0.023

### Fc1ccc(/C(=C\S)C2CC2)cc1

conformer	shape	energy above the lowest (eV)
1	C4-C5-C6-C7 -120°; C6-C7-S8-H17 5°; C5-C6-C9-C10 80°	0.000
2	C4-C5-C6-C7 45°; C6-C7-S8-H17 167°; C5-C6-C9-C10 143°	0.015

### Fc1ccc(/C(=C\c2ccncc2)C2CC2)cc1

conformer	shape	energy above the lowest (eV)
1	C4-C5-C6-C7 -75°; C6-C7-C8-C9 156°; C5-C6-C14-C15 31°	0.000
2	C4-C5-C6-C7 -48°; C6-C7-C8-C9 -38°; C5-C6-C14-C15 95°	0.011
3	C4-C5-C6-C7 134°; C6-C7-C8-C9 -34°; C5-C6-C14-C15 94°	0.011
4	C4-C5-C6-C7 57°; C6-C7-C8-C9 35°; C5-C6-C14-C15 80°	0.052

### Fc1ccc(/C=C(/C(F)F)C2CC2)cc1

conformer	shape	energy above the lowest (eV)
1	C4-C5-C6-C7 147°; C6-C7-C8-F9 115°; C6-C7-C11-C12 -43°	0.000
2	C4-C5-C6-C7 -148°; C6-C7-C8-F9 119°; C6-C7-C11-C12 113°	0.004
3	C4-C5-C6-C7 -144°; C6-C7-C8-F9 13°; C6-C7-C11-C12 -121°	0.054

### Fc1ccc(/C=C(\C(F)F)C2CC2)cc1

conformer	shape	energy above the lowest (eV)
1	C4-C5-C6-C7 -140°; C6-C7-C8-F9 140°; C6-C7-C11-C12 25°	0.000
2	C4-C5-C6-C7 47°; C6-C7-C8-F9 139°; C6-C7-C11-C12 -84°	0.030
3	C4-C5-C6-C7 37°; C6-C7-C8-F9 33°; C6-C7-C11-C12 31°	0.129
4	C4-C5-C6-C7 -144°; C6-C7-C8-F9 32°; C6-C7-C11-C12 -102°	0.145

### Fc1ccc(/C=C(/C2CCC2)C2CC2)cc1

conformer	shape	energy above the lowest (eV)
1	C4-C5-C6-C7 145°; C6-C7-C8-C9 -120°; C6-C7-C12-C13 -113°	0.000
2	C4-C5-C6-C7 -144°; C6-C7-C8-C9 -4°; C6-C7-C12-C13 114°	0.027
3	C4-C5-C6-C7 -141°; C6-C7-C8-C9 154°; C6-C7-C12-C13 119°	0.156